# Computed bond dissociation enthalpy by substituent (isolated molecules, 298.15 K, ±0.5 kcal/mol)

| substituent | molecule | product | bond dissociation enthalpy (kcal/mol) |
| --- | --- | --- | --- |
| bromo | CC(CCBr)N(C)C | CC([CH]CBr)N(C)C + [H] | 96.9 |
| tert-butyl | CC(CCC(C)(C)C)N(C)C | CC([CH]CC(C)(C)C)N(C)C + [H] | 97.8 |
| carboxy | CC(CCC(=O)O)N(C)C | CC([CH]CC(=O)O)N(C)C + [H] | 97.8 |
| mercapto | CC(CCS)N(C)C | CC([CH]CS)N(C)C + [H] | 97.9 |
| cyclopropyl | CC(CCC1CC1)N(C)C | CC([CH]CC1CC1)N(C)C + [H] | 98.0 |
| hydroxymethyl | CC(CCCO)N(C)C | CC([CH]CCO)N(C)C + [H] | 98.0 |
| carbamoyl | CC(CCC(N)=O)N(C)C | CC([CH]CC(N)=O)N(C)C + [H] | 98.2 |
| chloro | CC(CCCl)N(C)C | CC([CH]CCl)N(C)C + [H] | 98.2 |
| H | CCC(C)N(C)C | C[CH]C(C)N(C)C + [H] | 98.3 |
| aminomethyl | CC(CCCN)N(C)C | CC([CH]CCN)N(C)C + [H] | 98.3 |
| ethyl | CCCCC(C)N(C)C | CCC[CH]C(C)N(C)C + [H] | 98.4 |
| methylthio | CSCCC(C)N(C)C | CSC[CH]C(C)N(C)C + [H] | 98.4 |
| methyl | CCCC(C)N(C)C | CC[CH]C(C)N(C)C + [H] | 98.6 |
| amino | CC(CCN)N(C)C | CC([CH]CN)N(C)C + [H] | 99.0 |
| vinyl | C=CCCC(C)N(C)C | C=CC[CH]C(C)N(C)C + [H] | 99.0 |
| phenyl | CC(CCc1ccccc1)N(C)C | CC([CH]Cc1ccccc1)N(C)C + [H] | 99.0 |
| acetamido | CC(=O)NCCC(C)N(C)C | CC(=O)NC[CH]C(C)N(C)C + [H] | 99.1 |
| acetoxy | CC(=O)OCCC(C)N(C)C | CC(=O)OC[CH]C(C)N(C)C + [H] | 99.6 |
| nitro | CC(CC[N+](=O)[O-])N(C)C | CC([CH]C[N+](=O)[O-])N(C)C + [H] | 99.8 |
| cyano | CC(CCC#N)N(C)C | CC([CH]CC#N)N(C)C + [H] | 100.5 |

| substituent | molecule | product | bond dissociation enthalpy (kcal/mol) |
| --- | --- | --- | --- |
| aminomethyl | [N-]=[N+]=NC(=O)c1ccc(CN)o1 | [N-]=[N+]=NC(=O)c1c[c]c(CN)o1 + [H] | 120.3 |
| H | [N-]=[N+]=NC(=O)c1ccco1 | [N-]=[N+]=NC(=O)c1c[c]co1 + [H] | 120.4 |
| amino | [N-]=[N+]=NC(=O)c1ccc(N)o1 | [N-]=[N+]=NC(=O)c1c[c]c(N)o1 + [H] | 121.1 |
| acetoxy | CC(=O)Oc1ccc(C(=O)N=[N+]=[N-])o1 | CC(=O)Oc1[c]cc(C(=O)N=[N+]=[N-])o1 + [H] | 121.3 |
| methoxycarbonyl | COC(=O)c1ccc(C(=O)N=[N+]=[N-])o1 | COC(=O)c1[c]cc(C(=O)N=[N+]=[N-])o1 + [H] | 121.5 |
| bromo | [N-]=[N+]=NC(=O)c1ccc(Br)o1 | [N-]=[N+]=NC(=O)c1c[c]c(Br)o1 + [H] | 121.5 |
| carbamoyl | [N-]=[N+]=NC(=O)c1ccc(C(N)=O)o1 | [N-]=[N+]=NC(=O)c1c[c]c(C(N)=O)o1 + [H] | 121.8 |

| substituent | molecule | product | bond dissociation enthalpy (kcal/mol) |
| --- | --- | --- | --- |
| bromo | CC(C)(C)N1CC(Br)CC1=O | CC(C)(C)N1[CH]C(Br)CC1=O + [H] | 86.8 |
| nitro | CC(C)(C)N1CC([N+](=O)[O-])CC1=O | CC(C)(C)N1[CH]C([N+](=O)[O-])CC1=O + [H] | 89.6 |
| mercapto | CC(C)(C)N1CC(S)CC1=O | CC(C)(C)N1[CH]C(S)CC1=O + [H] | 90.3 |
| fluoro | CC(C)(C)N1CC(F)CC1=O | CC(C)(C)N1[CH]C(F)CC1=O + [H] | 90.8 |
| tert-butyl | CC(C)(C)C1CC(=O)N(C(C)(C)C)C1 | CC(C)(C)C1[CH]N(C(C)(C)C)C(=O)C1 + [H] | 91.0 |
| acetoxy | CC(=O)OC1CC(=O)N(C(C)(C)C)C1 | CC(=O)OC1[CH]N(C(C)(C)C)C(=O)C1 + [H] | 91.0 |
| formyl | CC(C)(C)N1CC(C=O)CC1=O | CC(C)(C)N1[CH]C(C=O)CC1=O + [H] | 91.3 |
| methoxy | COC1CC(=O)N(C(C)(C)C)C1 | COC1[CH]N(C(C)(C)C)C(=O)C1 + [H] | 91.4 |
| trifluoromethyl | CC(C)(C)N1CC(C(F)(F)F)CC1=O | CC(C)(C)N1[CH]C(C(F)(F)F)CC1=O + [H] | 91.6 |
| methoxycarbonyl | COC(=O)C1CC(=O)N(C(C)(C)C)C1 | COC(=O)C1[CH]N(C(C)(C)C)C(=O)C1 + [H] | 91.7 |
| hydroxy | CC(C)(C)N1CC(O)CC1=O | CC(C)(C)N1[CH]C(O)CC1=O + [H] | 91.9 |
| H | CC(C)(C)N1CCCC1=O | CC(C)(C)N1[CH]CCC1=O + [H] | 92.0 |
| benzyl | CC(C)(C)N1CC(Cc2ccccc2)CC1=O | CC(C)(C)N1[CH]C(Cc2ccccc2)CC1=O + [H] | 92.1 |
| vinyl | C=CC1CC(=O)N(C(C)(C)C)C1 | C=CC1[CH]N(C(C)(C)C)C(=O)C1 + [H] | 92.1 |
| methyl | CC1CC(=O)N(C(C)(C)C)C1 | CC1[CH]N(C(C)(C)C)C(=O)C1 + [H] | 92.1 |
| carboxy | CC(C)(C)N1CC(C(=O)O)CC1=O | CC(C)(C)N1[CH]C(C(=O)O)CC1=O + [H] | 92.2 |
| carbamoyl | CC(C)(C)N1CC(C(N)=O)CC1=O | CC(C)(C)N1[CH]C(C(N)=O)CC1=O + [H] | 92.2 |
| aminomethyl | CC(C)(C)N1CC(CN)CC1=O | CC(C)(C)N1[CH]C(CN)CC1=O + [H] | 92.5 |
| cyano | CC(C)(C)N1CC(C#N)CC1=O | CC(C)(C)N1[CH]C(C#N)CC1=O + [H] | 92.6 |
| hydroxymethyl | CC(C)(C)N1CC(CO)CC1=O | CC(C)(C)N1[CH]C(CO)CC1=O + [H] | 92.6 |